**Isomers (computed, isolated molecules, 298.15 K)**

C6H11N3S (±0.5 kcal/mol):

isomer,enthalpy above the lowest of these (kcal/mol)
CN(C)c1nc(CN)cs1,0.0
CN(C)c1csc(CN)n1,2.3
CSc1nc(N(C)C)c[nH]1,2.5
CN(C)CCc1ncsn1,3.0
CC(C)(C)Nc1cnns1,13.4
CN(C)c1ccc(NN)s1,34.5

C8H9FOS (±0.2 kcal/mol):

isomer,enthalpy above the lowest of these (kcal/mol)
C[S@@](=O)[C@H](F)c1ccccc1,0.0
C[S@@](=O)[C@@H](F)c1ccccc1,0.6

C8H17NO (±0.2 kcal/mol):

isomer,enthalpy above the lowest of these (kcal/mol)
CO[C@@H]1CCC[C@H]1N(C)C,0.0
CO[C@@H]1CCC[C@@H]1N(C)C,2.1

C13H15ClN4 (±0.3 kcal/mol):

isomer,enthalpy above the lowest of these (kcal/mol)
C[C@@]1(C#N)Cc2nc3c(nc2[C@@H]1Cl)CCCCN3,0.0
C[C@@]1(C#N)Cc2nc3c(nc2[C@H]1Cl)CCCCN3,0.7

C13H16NOP (±0.7 kcal/mol):

isomer,enthalpy above the lowest of these (kcal/mol)
COc1cc(C)c2cc(P(C)C)cnc2c1,0.0
CP(C)C[C@@H](CC=O)c1ccc(C#N)cc1,7.5
CP(C)[C@@H](CC=O)Cc1ccc(C#N)cc1,8.6
C#C[C@@H](C(C)C)[P@](C)c1cc(O)n(C#C)c1,95.4

C8H7NO2S (±0.5 kcal/mol):

isomer,enthalpy above the lowest of these (kcal/mol)
C#Cc1cccc(S(N)(=O)=O)c1,0.0
NS(=O)(=O)C#Cc1ccccc1,5.6

C2H3BrN2O3 (±0.4 kcal/mol):

isomer,enthalpy above the lowest of these (kcal/mol)
O=[N+]([O-])C/C(Br)=N/O,0.0
O=[N+]([O-])/C(CBr)=N/O,5.1
O=N[C@@H](Br)C[N+](=O)[O-],16.7

C8H15O3PS (±0.2 kcal/mol):

isomer,enthalpy above the lowest of these (kcal/mol)
C=C[C@@H](OC(=O)C[S@](C)=O)P(C)C,0.0
C=C[C@@H](OC(=O)C[S@@](C)=O)P(C)C,1.5